Conformers (calculated, gas phase, atoms numbered as in the SMILES, hydrogens last, ±0.4 kJ/mol):

OB(O)c1nccnc1NCc1nccc2ccccc12:

conformer	shape	energy above the lowest (kJ/mol)
1	H22-O1-B2-O3 0°; O1-B2-O3-H23 180°; O1-B2-C4-N5 -180°; N8-C9-N10-C11 -2°; C9-N10-C11-C12 -178°; hydrogen bond O3-H···N5 2.20 Å; hydrogen bond N10-H···O1 2.10 Å	0.00
2	H22-O1-B2-O3 180°; O1-B2-O3-H23 0°; O1-B2-C4-N5 1°; N8-C9-N10-C11 6°; C9-N10-C11-C12 -127°; hydrogen bond O1-H···N5 2.21 Å; hydrogen bond N10-H···O3 2.02 Å	3.89
3	H22-O1-B2-O3 0°; O1-B2-O3-H23 -180°; O1-B2-C4-N5 179°; N8-C9-N10-C11 -5°; C9-N10-C11-C12 124°; hydrogen bond O3-H···N5 2.21 Å; hydrogen bond N10-H···O1 2.02 Å	3.92
4	H22-O1-B2-O3 -179°; O1-B2-O3-H23 1°; O1-B2-C4-N5 -1°; N8-C9-N10-C11 -20°; C9-N10-C11-C12 -69°; hydrogen bond O1-H···N5 2.20 Å; hydrogen bond N10-H···O3 2.05 Å	6.56
5	H22-O1-B2-O3 -179°; O1-B2-O3-H23 1°; O1-B2-C4-N5 -1°; N8-C9-N10-C11 -16°; C9-N10-C11-C12 -74°; hydrogen bond O1-H···N5 2.21 Å; hydrogen bond N10-H···O3 2.06 Å	7.74

OB(O)c1nccnc1O:

conformer	shape	energy above the lowest (kJ/mol)
1	H11-O1-B2-O3 0°; O1-B2-O3-H12 180°; O1-B2-C4-N5 -180°; N8-C9-O10-H15 -180°; hydrogen bond O3-H···N5 2.29 Å; hydrogen bond O10-H···O1 1.90 Å	0.00
2	H11-O1-B2-O3 0°; O1-B2-O3-H12 -180°; O1-B2-C4-N5 0°; N8-C9-O10-H15 0°	14.73

OB(O)c1ncnc(OCCNOCCCc2ccccc2)n1:

conformer	shape	energy above the lowest (kJ/mol)
1	H24-O1-B2-O3 -180°; O1-B2-O3-H25 -179°; O1-B2-C4-N5 1°; N7-C8-O9-C10 -5°; C8-O9-C10-C11 -166°	0.00
2	H24-O1-B2-O3 -180°; O1-B2-O3-H25 -180°; O1-B2-C4-N5 -180°; N7-C8-O9-C10 -3°; C8-O9-C10-C11 -76°	11.91
3	H24-O1-B2-O3 -180°; O1-B2-O3-H25 179°; O1-B2-C4-N5 -2°; N7-C8-O9-C10 -6°; C8-O9-C10-C11 -77°	16.00
4	H24-O1-B2-O3 -179°; O1-B2-O3-H25 179°; O1-B2-C4-N5 -177°; N7-C8-O9-C10 -174°; C8-O9-C10-C11 92°	16.36

OB(O)c1nnc(B(O)OCN[C@]23CCCC[C@@H]2CS3)s1:

conformer	shape	energy above the lowest (kJ/mol)
1	H22-O1-B2-O3 180°; O1-B2-O3-H23 0°; O1-B2-C4-N5 0°; N6-C7-B8-O9 0°; C7-B8-O9-H24 -1°; N12 on C13 axial; S20 on C13 equatorial; C19 on C18 equatorial	0.00
2	H22-O1-B2-O3 180°; O1-B2-O3-H23 0°; O1-B2-C4-N5 1°; N6-C7-B8-O9 2°; C7-B8-O9-H24 0°; N12 on C13 axial; S20 on C13 equatorial; C19 on C18 equatorial	6.15

OB(O)c1nnc(S[C@H](C#CF)OC(F)(F)F)nc1B(O)O:

conformer	shape	energy above the lowest (kJ/mol)
1	H23-O1-B2-O3 0°; O1-B2-O3-H24 179°; O1-B2-C4-N5 -178°; N6-C7-S8-C9 -178°; C7-S8-C9-C10 -161°; hydrogen bond O3-H···N5 2.13 Å; hydrogen bond O21-H···O1 1.75 Å; hydrogen bond O22-H···N18 2.21 Å	0.00
2	H23-O1-B2-O3 179°; O1-B2-O3-H24 -179°; O1-B2-C4-N5 2°; N6-C7-S8-C9 -179°; C7-S8-C9-C10 -162°; hydrogen bond O1-H···N5 2.10 Å; hydrogen bond O3-H···O21 1.77 Å; hydrogen bond O22-H···N18 2.26 Å	3.18
3	H23-O1-B2-O3 1°; O1-B2-O3-H24 174°; O1-B2-C4-N5 -161°; N6-C7-S8-C9 11°; C7-S8-C9-C10 -164°; hydrogen bond O3-H···N5 2.24 Å	18.09
4	H23-O1-B2-O3 -173°; O1-B2-O3-H24 -1°; O1-B2-C4-N5 -17°; N6-C7-S8-C9 -6°; C7-S8-C9-C10 -76°; hydrogen bond O1-H···N5 2.26 Å	23.24
5	H23-O1-B2-O3 -173°; O1-B2-O3-H24 -1°; O1-B2-C4-N5 -17°; N6-C7-S8-C9 -173°; C7-S8-C9-C10 56°; hydrogen bond O1-H···N5 2.23 Å; hydrogen bond O22-H···N18 2.20 Å	25.68

OB(O)c1nnncc1NC(F)(F)F:

conformer	shape	energy above the lowest (kJ/mol)
1	H15-O1-B2-O3 0°; O1-B2-O3-H16 -180°; O1-B2-C4-N5 179°; C8-C9-N10-C11 -7°; C9-N10-C11-F12 -57°; hydrogen bond O3-H···N5 2.25 Å; hydrogen bond N10-H···O1 2.00 Å	0.00
2	H15-O1-B2-O3 0°; O1-B2-O3-H16 0°; O1-B2-C4-N5 179°; C8-C9-N10-C11 -6°; C9-N10-C11-F12 63°; hydrogen bond N10-H···O1 1.94 Å	39.05
3	H15-O1-B2-O3 180°; O1-B2-O3-H16 176°; O1-B2-C4-N5 -170°; C8-C9-N10-C11 -87°; C9-N10-C11-F12 -60°; hydrogen bond O3-H···N5 2.24 Å	40.70